**Conformers of C[C@@H](c1cc[nH]c1)[C@@]1([C@H](C)c2ccccc2)CC[C@@H](F)CC1 (computed, gas phase, atoms numbered as in the SMILES, hydrogens last, ±0.4 kJ/mol)**

{"conformer": "1", "shape": "C1-C2-C3-C4 55°; C1-C2-C8-C9 173°; C2-C8-C9-C10 -65°; C8-C9-C11-C12 -94°", "relative_energy_kj_per_mol": 0.00}
{"conformer": "2", "shape": "C1-C2-C3-C4 44°; C1-C2-C8-C9 68°; C2-C8-C9-C10 -172°; C8-C9-C11-C12 -99°", "relative_energy_kj_per_mol": 2.13}
{"conformer": "3", "shape": "C1-C2-C3-C4 -136°; C1-C2-C8-C9 155°; C2-C8-C9-C10 -73°; C8-C9-C11-C12 84°; C2 on C8 axial; C9 on C8 equatorial; F20 on C19 equatorial", "relative_energy_kj_per_mol": 2.32}
{"conformer": "4", "shape": "C1-C2-C3-C4 23°; C1-C2-C8-C9 -53°; C2-C8-C9-C10 -66°; C8-C9-C11-C12 87°", "relative_energy_kj_per_mol": 8.41}